Computed geometry (gas phase, Å, at the energy minimum)

46
C17H23N5S
C -0.9932 -1.3874 -1.0208
C -1.6512 2.3727 0.8881
C -1.4797 0.9936 0.2596
H -3.1556 4.4527 -0.0945
N 1.3388 -0.8317 -1.4129
H 0.1828 1.3589 -1.0442
H 3.3986 -5.0497 -0.8816
C 3.3129 0.0392 1.4316
H -4.8679 2.0496 -0.8823
H -1.7320 0.2548 1.0307
C -0.0265 0.7690 -0.1461
H 1.4896 -1.8131 -1.6137
C 2.6121 -0.2701 -0.9822
C 3.8135 -2.5213 1.8568
C 3.3810 -2.1446 0.5718
H -1.1386 0.0619 -2.5805
H -1.6084 -1.7879 -0.2123
H -3.0674 3.3742 2.1534
N 4.0945 -3.8175 2.1655
C 3.5064 -4.2968 -0.1106
H -4.6314 3.5218 -1.8132
S -2.7745 2.1128 -2.0061
H -2.6005 -0.8868 -2.3988
C -4.1554 2.8486 -1.0999
H 2.5296 0.8156 -0.9280
H 4.1505 -5.7155 1.4049
N 3.9820 -1.6321 2.8752
H 0.5076 -1.2039 0.5096
C 3.1120 -0.7798 0.3479
C -3.7912 3.6038 0.1675
C 0.2531 -0.7086 -0.4403
C -2.4046 0.6921 -0.9411
C -1.8024 -0.3962 -1.8433
H 0.6362 1.1353 0.6411
H 3.1363 1.1045 1.3634
H -0.6879 -2.2367 -1.6347
C 3.9381 -4.6753 1.1926
H -3.3703 0.3470 -0.5638
H -1.2207 3.1229 0.2201
H -3.6819 1.8878 1.4762
N 3.2274 -3.0605 -0.4313
N 3.7362 -0.3753 2.6565
H -4.7151 4.0157 0.5836
H 3.3492 -0.5025 -1.7506
H -1.0437 2.3820 1.7960
C -3.0880 2.7768 1.2407
SMILES: c1cnc2c(CN[C@@H]3CC[C@@H]4SCCCC[C@@H]4C3)cnnc2n1

46
C17H23N5S
H -0.6384 2.6765 1.8873
H 2.5109 2.3600 -2.2327
C -0.1323 -2.6657 1.8544
H -1.2891 -3.1277 3.5961
C -1.6104 0.1840 1.4608
H -1.9391 -0.7988 1.7987
H 1.7087 3.5425 0.1544
H -2.4939 -0.0360 -0.5007
C 0.1198 1.9517 1.5747
H -2.3659 0.8992 1.8001
C 0.6977 1.3276 -2.7825
C -0.0116 -3.0251 0.4975
C 0.2469 2.0143 0.0459
H -0.0806 3.9552 -2.2554
S -1.0643 1.5051 -2.4258
N -0.8951 -4.3633 -1.3132
N 0.8497 -0.3372 1.8794
C 0.7801 -1.6471 2.4990
C -0.9212 -3.9726 -0.0084
H -0.4021 0.6386 3.1814
C 0.9615 -2.8613 -1.5388
H 1.0190 1.2969 -0.2495
N -1.8814 -4.5636 0.7545
H 0.0702 4.1520 0.1123
N -1.9667 -4.2444 2.0120
C -0.2708 0.5736 2.0972
H -1.8352 2.3306 -0.3517
C -1.0762 1.5789 -0.5930
C -1.1208 -3.3240 2.5454
C 0.7397 3.4115 -0.3362
H 0.0720 -4.0923 -3.0947
C 0.8922 3.7246 -1.8239
N 0.9544 -2.4654 -0.2932
H 1.4987 4.6272 -1.9219
H 1.0679 2.2510 2.0238
H -0.8228 -0.5357 -0.4182
H 0.7218 0.9611 -3.8085
C -1.5294 0.2181 -0.0599
H 1.7137 -2.4383 -2.1936
C 1.5352 2.6190 -2.6530
H 1.7887 -2.0652 2.5038
H 1.0719 -0.4443 0.8996
H 0.4801 -1.5224 3.5410
H 1.0957 0.5263 -2.1608
H 1.7222 3.0132 -3.6526
C 0.0283 -3.8081 -2.0509
SMILES: c1cnc2c(CN[C@@H]3CC[C@@H]4SCCCC[C@H]4C3)cnnc2n1

40
C18H19N3
H 3.1251 1.1220 1.6805
C 2.2730 -0.6304 -2.8610
H -2.2164 1.8767 -2.3165
C 0.5687 0.3178 -1.4342
C -3.5282 0.6088 0.3158
H -2.4515 2.0915 1.4448
C 0.9981 -0.1587 -2.6977
C -2.4635 1.7073 0.4248
H -4.7947 -0.4182 -1.0736
N 2.7874 -0.2249 -0.5540
H 4.1457 -1.0227 -1.8527
N 1.9865 -0.9553 3.8753
H 0.3237 -0.1585 -3.5399
H -4.4483 1.2413 -1.5094
H 3.3442 -1.5398 1.0828
C -2.9224 -0.1424 -2.0805
C 3.0180 -2.6964 2.8784
C -1.7870 0.8712 -2.2793
N 3.0077 -1.6168 2.0299
H -2.7472 2.5447 -0.2202
H 2.1978 -2.8201 4.9148
C -3.9984 0.3279 -1.1074
H -2.4994 -1.0925 -1.7446
C 2.1712 0.7400 2.0452
C -1.0749 1.2343 0.0842
H 1.8154 1.3997 2.8332
C 2.3861 -2.2674 4.0117
H -4.3964 0.9103 0.9049
C -0.7462 0.8199 -1.1916
H -0.3867 1.5418 2.0989
C 1.1712 0.7344 0.9164
H -3.1416 -0.3062 0.7716
C 3.1354 -0.6450 -1.7495
C 1.5237 0.2652 -0.3781
H 3.4619 -3.6368 2.6096
H -3.3966 -0.3316 -3.0455
H -1.3301 0.7118 -3.2521
C 2.3772 -0.6006 2.6701
C -0.1058 1.1929 1.1121
H 2.6177 -0.9950 -3.8173
SMILES: c1cnc2c(Cc3ncc[nH]3)cc3c(c2c1)CCCCC3

29
C11H12N6
N 2.4060 -1.4591 -3.1863
H 0.1078 -0.5061 3.0570
H -2.2926 -2.0192 -1.1130
C 0.2410 -2.4933 -3.0911
N -1.4179 -0.6534 1.0434
C -2.0460 1.7020 1.7246
N 0.3085 1.4539 2.3027
C -0.4579 0.4196 2.9728
H 0.7607 1.0496 1.4900
N -0.8821 -0.0633 0.0847
C -0.4722 -0.9312 -0.9600
H 0.5247 -3.1146 -3.9314
C -0.6817 2.4312 1.8282
H -0.7470 3.2533 2.5412
N -0.9529 -2.6553 -2.5726
H -0.7356 0.7517 3.9748
C 2.8582 0.2233 -1.5400
C 1.1809 -1.5518 -2.6009
H 4.2021 -0.4770 -3.0972
C -1.7534 0.2609 2.1376
C 3.2188 -0.5792 -2.6562
C -1.2988 -1.8775 -1.5144
H -2.4604 1.7460 0.7200
H -2.5536 -0.2132 2.7006
H -2.7728 2.1306 2.4133
H -0.3611 2.8346 0.8708
N 1.6853 0.1551 -0.9603
H 3.5724 0.9280 -1.1323
C 0.8195 -0.7453 -1.5063
SMILES: c1cnc2c(/N=N/[C@@H]3CCNC3)cncc2n1

34
C14H16N2OS
H 2.3508 -0.0054 -3.0481
H -1.3414 -4.1241 3.2720
H -3.3629 1.3867 2.9199
N -1.9025 0.2658 2.0466
H 0.8713 -1.1468 -1.2982
C 0.3546 -2.4256 1.0553
N -0.0442 -3.4706 1.8314
C 2.8547 2.0780 -3.0985
S 1.4856 2.5962 -4.1546
H -0.7301 1.4197 -1.3948
C 1.1685 -0.3398 -0.6190
H 3.7084 1.9434 -3.7608
C -0.2254 -1.1767 1.0955
C 1.3616 0.9499 -1.3879
H 2.0957 -0.6328 -0.1168
H 1.5955 1.7344 -0.6595
H -4.2152 -0.4126 4.3996
C -2.7926 -1.8465 3.6857
C -1.7181 -2.0444 2.7926
H -0.1821 0.5494 -2.8291
H 3.0944 2.8874 -2.4055
C -1.3108 -0.9556 1.9955
C 2.5508 0.7982 -2.3341
H -3.1281 -2.6636 4.3106
C 0.0804 1.3404 -2.1208
C -3.3878 -0.6152 3.7356
C -1.0370 -3.2815 2.6610
H 1.1750 -2.6377 0.3869
H 3.4359 0.5131 -1.7579
O 0.1458 -0.1243 0.3437
H -0.7119 2.9078 -3.3843
H 0.4463 3.4698 -2.1813
C 0.2151 2.6558 -2.8717
C -2.9004 0.4074 2.8910
SMILES: c1cnc2c(OCC3CCSCC3)cncc2c1

28
C13H10N4S
H -2.5118 2.0870 0.4346
C -1.1525 -2.5083 1.0344
N 2.5313 0.8791 -0.2616
C -1.4660 1.8665 0.2749
C 1.2280 1.2321 -0.1105
C 3.3051 1.6777 -0.9617
H 0.2698 -3.4671 -0.2795
C 0.3940 0.3617 0.6548
C 1.5489 3.2376 -1.4166
C 2.8607 2.8742 -1.5642
H -1.1011 3.6127 -0.9028
C 0.6804 2.4104 -0.6698
H 0.3132 -2.7893 2.5535
N -3.3787 -2.6786 0.4379
C -0.9291 0.6881 0.8442
C -0.1738 -1.9634 2.0329
C -0.7681 -3.2561 -0.0680
H -1.5882 0.0547 1.4188
S 1.2057 -1.0632 1.2937
N -3.0776 -3.3958 -0.6236
C -0.6882 2.7131 -0.4669
H 1.1651 4.1464 -1.8615
C -1.7944 -3.6877 -0.8764
H 4.3392 1.3732 -1.0661
H 3.5544 3.4809 -2.1275
N -2.4409 -2.2383 1.2662
H -1.6238 -4.2812 -1.7631
H -0.7015 -1.3664 2.7738
SMILES: c1cnc2c(SCc3ccnnn3)cccc2c1